Reaction thermochemistry (calculated, isolated molecules, 298.15 K, machine-learned potential, ±2 kJ/mol):

| reaction | type | ΔH (kJ/mol) |
| --- | --- | --- |
| NC(CO)CC(O)O = NC(CO)CC=O + O | reverse of the hydration of the carbonyl group | 36.6 |
| CN=CCC(N)CO + O = NC(CO)CC=O + CN | reverse of the imine formation with methylamine | 23.8 |
| N#CC(O)CC(N)CO = NC(CO)CC=O + C#N | reverse of the addition of hydrogen cyanide to the carbonyl group | 59.0 |
| NC(Cl)(CO)CC=O + Cl = NC(CO)CC=O + ClCl | reverse of the chlorination of a saturated carbon | 141.3 |
| C=CON=O + O = O=NOCCO | reverse of the loss of water | -32.3 |
| O=NOCC(O)Cl + Cl = O=NOCCO + ClCl | reverse of the chlorination of a saturated carbon | 132.8 |
| CCO + CON=O = O=NOCCO + C | reverse of the exchange of groups with methane | -23.9 |
| OCCO + O=NO = O=NOCCO + O | reverse of the hydrolysis of the nitrite | -19.4 |
| CC=CCC + Cl = CCC(Cl)CC | reverse of the loss of hydrogen chloride | -67.1 |
| CCC(Cl)CCCl + Cl = CCC(Cl)CC + ClCl | reverse of the chlorination of a saturated carbon | 121.2 |
| CCC(O)CC + Cl = CCC(Cl)CC + O | reverse of the exchange of chlorine for hydroxyl | -25.4 |
| CCC(Cl)(Cl)CC + Cl = CCC(Cl)CC + ClCl | reverse of the chlorination of a saturated carbon | 120.2 |
| C1=CCC(c2ncns2)CC1 = C=Cc1ncns1 + C=CC=C | reverse of the Diels-Alder reaction with 1,3-butadiene | 162.7 |
| ClCCc1ncns1 = C=Cc1ncns1 + Cl | reverse of the addition of hydrogen chloride to the C=C bond | 54.3 |
| OCCc1ncns1 = C=Cc1ncns1 + O | reverse of the addition of water to the C=C bond | 39.9 |